Distorted molecules: calculated positions (Å), relaxed positions (Å), forces (kcal/mol/Å, ±0.2) and work on the way back, half of force times distance (kcal/mol); atoms in the order of the SMILES, hydrogens last

## C=CC[C@@H](C=C)OC/C=C\C(=O)OC

30
positions, relaxed positions, forces, work
C -3.082 -3.639 -1.073 -3.054 -3.536 -1.071 154.1 76.1 -78.9 6.0
C -2.422 -2.351 -1.444 -2.476 -2.382 -1.400 -121.9 -39.8 55.4 5.1
C -1.149 -2.257 -2.244 -1.142 -2.275 -2.067 14.6 -12.0 143.8 12.9
C -0.071 -1.456 -1.318 -0.128 -1.510 -1.225 -63.3 -57.0 65.9 6.4
C 1.362 -1.569 -1.752 1.223 -1.486 -1.875 -182.7 87.0 -146.1 25.3
C 2.446 -1.948 -1.318 2.327 -1.968 -1.309 103.1 -3.1 -28.0 -6.2
O -0.628 -0.095 -1.186 -0.642 -0.194 -1.070 51.3 -44.4 4.1 2.1
C 0.137 0.619 -0.196 0.034 0.542 -0.065 -246.0 26.4 29.0 13.6
C -0.802 1.903 0.055 -0.618 1.883 0.004 139.8 -85.4 -8.7 13.9
C -0.356 2.820 0.832 -0.333 2.866 0.864 16.2 91.6 94.3 3.8
C 0.707 2.661 1.942 0.709 2.732 1.894 -45.4 88.6 -29.9 3.8
O 1.289 1.713 2.321 1.419 1.765 2.055 11.6 -31.0 1.5 -0.3
O 0.907 3.974 2.641 0.783 3.836 2.657 -50.6 -127.5 -79.4 11.3
C 1.709 3.600 3.707 1.781 3.779 3.679 179.8 402.6 -230.7 45.7
H -2.397 -4.521 -1.380 -2.578 -4.484 -1.287 -39.0 25.9 14.8 4.7
H -3.975 -3.784 -0.580 -4.017 -3.565 -0.583 -36.9 0.8 22.5 0.8
H -3.027 -1.412 -1.095 -2.974 -1.448 -1.169 32.0 -37.2 -20.4 2.3
H -1.322 -1.861 -3.147 -1.237 -1.750 -3.021 -3.6 26.6 -79.3 -3.7
H -0.985 -3.304 -2.097 -0.744 -3.270 -2.273 35.3 -17.9 -32.5 6.8
H -0.255 -2.091 -0.211 -0.046 -1.983 -0.237 16.4 46.0 -59.7 5.0
H 1.329 -1.289 -2.825 1.260 -1.039 -2.862 7.1 10.5 8.4 0.9
H 2.341 -2.365 -0.463 2.302 -2.405 -0.319 22.9 -62.2 139.5 10.8
H 3.279 -1.870 -1.951 3.281 -1.940 -1.815 28.2 -8.6 -2.7 0.1
H 1.070 0.561 -0.322 1.099 0.638 -0.295 170.0 24.5 -42.5 2.8
H 0.021 0.219 0.771 -0.030 0.025 0.898 -6.7 -38.8 29.0 5.8
H -1.419 2.152 -0.667 -1.395 2.043 -0.733 -78.6 15.2 -74.8 0.7
H -0.878 3.818 0.878 -0.870 3.802 0.832 15.8 -26.7 2.1 0.2
H 1.529 3.015 4.310 1.586 2.950 4.354 -88.4 -245.7 238.2 10.7
H 1.646 4.757 3.964 1.715 4.725 4.204 14.7 -51.0 47.8 7.1
H 2.845 3.714 3.359 2.767 3.652 3.238 -49.9 -33.4 17.2 1.9

Sum of the work: 200.5 kcal/mol. Energy above the relaxed shape: 196.1 kcal/mol

## C=C[C@@H](OC/C=C/CC(C)=O)S(C)(=O)=O

31
positions, relaxed positions, forces, work
C -3.699 0.585 -1.189 -3.699 0.585 -1.189 0.5 -0.7 -0.1 0.0
C -2.592 -0.151 -1.259 -2.592 -0.151 -1.259 -0.7 0.9 0.0 0.0
C -1.376 0.118 -0.428 -1.376 0.118 -0.428 -0.1 -1.2 -0.4 0.0
O -1.548 1.199 0.442 -1.548 1.199 0.442 6.3 -0.2 2.5 0.0
C -0.601 2.273 0.265 -0.601 2.273 0.265 -50.3 24.8 -46.9 0.0
C 0.735 1.859 0.392 0.770 1.797 0.596 -22.9 -33.2 253.7 26.5
C 1.683 1.542 -0.339 1.683 1.542 -0.339 86.7 -17.8 -124.6 0.0
C 2.907 0.730 -0.081 2.907 0.730 -0.081 -4.5 2.1 7.1 0.0
C 2.794 -0.605 -0.813 2.794 -0.605 -0.813 -1.7 -1.3 -1.4 0.0
C 3.518 -1.767 -0.197 3.518 -1.767 -0.197 -0.3 0.9 0.5 0.0
O 2.142 -0.709 -1.828 2.142 -0.709 -1.828 0.3 0.0 0.5 0.0
S -0.957 -1.359 0.556 -0.957 -1.359 0.556 0.0 -0.9 0.4 0.0
C -2.232 -1.394 1.775 -2.232 -1.394 1.775 0.6 0.1 0.0 0.0
O 0.293 -1.130 1.226 0.293 -1.130 1.226 0.1 0.1 -0.7 0.0
O -1.098 -2.500 -0.303 -1.098 -2.500 -0.303 0.0 0.7 0.1 0.0
H -4.548 0.361 -1.818 -4.548 0.361 -1.818 0.1 0.1 0.2 0.0
H -3.767 1.422 -0.510 -3.767 1.422 -0.510 -0.1 0.1 0.0 0.0
H -2.514 -0.995 -1.931 -2.514 -0.995 -1.931 0.0 0.0 0.1 0.0
H -0.487 0.219 -1.061 -0.487 0.219 -1.061 -0.4 -0.3 -0.2 0.0
H -0.652 2.637 -0.765 -0.652 2.637 -0.765 -18.0 6.6 -6.2 0.0
H -0.956 3.052 0.935 -0.956 3.052 0.935 7.2 -2.1 1.6 0.0
H 0.937 1.485 1.620 0.937 1.485 1.620 -12.7 23.9 -72.8 0.0
H 1.483 1.806 -1.371 1.483 1.806 -1.371 12.3 -4.0 -13.7 0.0
H 3.815 1.215 -0.451 3.815 1.215 -0.451 -1.5 1.0 -0.2 0.0
H 3.041 0.550 0.985 3.041 0.550 0.985 -0.8 0.2 0.9 0.0
H 2.960 -2.066 0.692 2.960 -2.066 0.692 0.2 0.2 -0.1 0.0
H 4.520 -1.478 0.119 4.520 -1.478 0.119 0.3 -0.1 0.2 0.0
H 3.558 -2.597 -0.895 3.558 -2.597 -0.895 0.0 0.2 -0.2 0.0
H -2.177 -0.482 2.361 -2.177 -0.482 2.361 0.0 0.1 0.2 0.0
H -3.192 -1.492 1.278 -3.192 -1.492 1.278 -0.5 -0.1 -0.3 0.0
H -2.023 -2.268 2.388 -2.023 -2.268 2.388 -0.1 0.1 0.0 0.0

Sum of the work: 26.5 kcal/mol. Energy above the relaxed shape: 29.7 kcal/mol

## N#Cc1ccc([C@@](O)(C#N)CBr)cc1

21
positions, relaxed positions, forces, work
N 2.068 -3.476 -3.263 2.068 -3.476 -3.263 -0.6 1.2 1.0 0.0
C 1.638 -2.659 -2.562 1.638 -2.659 -2.562 0.8 -1.4 -1.3 0.0
C 1.102 -1.652 -1.693 1.102 -1.652 -1.693 0.5 0.5 0.4 0.0
C 1.918 -1.058 -0.730 1.918 -1.058 -0.730 0.7 -0.9 0.5 0.0
C 1.395 -0.089 0.116 1.395 -0.089 0.116 0.4 -3.5 -3.5 0.0
C 0.062 0.291 -0.004 0.062 0.291 -0.004 12.2 15.2 15.1 0.0
C -0.444 1.354 1.020 -0.528 1.294 0.975 -111.3 -81.1 -68.3 8.6
O 0.521 2.037 1.538 0.521 2.037 1.538 62.7 47.3 39.6 0.0
C -1.474 2.191 0.266 -1.474 2.191 0.266 16.2 2.2 10.1 0.0
N -2.224 2.875 -0.287 -2.224 2.875 -0.287 -2.6 -1.3 -1.4 0.0
C -1.282 0.497 2.044 -1.282 0.497 2.044 16.7 12.1 0.7 0.0
Br -1.987 1.664 3.423 -1.987 1.664 3.423 -0.2 0.5 2.2 0.0
C -0.749 -0.297 -0.972 -0.749 -0.297 -0.972 -3.3 3.7 3.0 0.0
C -0.234 -1.269 -1.817 -0.234 -1.269 -1.817 0.5 0.4 1.9 0.0
H 2.952 -1.355 -0.647 2.952 -1.355 -0.647 0.2 -0.2 -0.3 0.0
H 2.021 0.383 0.858 2.021 0.383 0.858 0.2 -0.1 -0.4 0.0
H 0.153 2.562 2.259 0.153 2.562 2.259 5.0 3.3 3.7 0.0
H -0.593 -0.186 2.529 -0.593 -0.186 2.529 -0.8 -2.0 2.2 0.0
H -2.124 -0.038 1.617 -2.124 -0.038 1.617 2.9 3.8 -4.8 0.0
H -1.779 0.015 -1.084 -1.779 0.015 -1.084 0.0 0.3 -0.1 0.0
H -0.857 -1.726 -2.571 -0.857 -1.726 -2.571 -0.3 0.1 -0.2 0.0

Sum of the work: 8.6 kcal/mol. Energy above the relaxed shape: 8.0 kcal/mol

## C#CCC[C@@H](O)C(O)O

19
positions, relaxed positions, forces, work
C -2.723 -0.595 2.088 -2.723 -0.595 2.088 0.0 0.1 0.3 0.0
C -2.289 -0.802 0.983 -2.289 -0.802 0.983 -0.3 -0.1 -0.3 0.0
C -1.733 -1.013 -0.353 -1.733 -1.013 -0.353 -2.1 0.7 -2.1 0.0
C -0.711 0.062 -0.730 -0.711 0.062 -0.730 0.4 0.8 21.9 0.0
C 0.498 0.015 0.236 0.521 0.012 0.152 39.6 -4.4 -143.9 6.5
O 1.234 -1.211 0.004 1.234 -1.211 0.004 -6.1 0.5 20.5 0.0
C 1.484 1.157 -0.117 1.484 1.157 -0.117 -8.1 -3.5 15.5 0.0
O 2.594 1.091 0.722 2.594 1.091 0.722 3.5 2.3 0.3 0.0
O 1.863 1.036 -1.476 1.863 1.036 -1.476 -7.3 -5.8 4.6 0.0
H -3.114 -0.428 3.061 -3.114 -0.428 3.061 0.0 0.0 -0.1 0.0
H -2.546 -1.018 -1.079 -2.546 -1.018 -1.079 -0.5 -0.6 0.1 0.0
H -1.257 -1.993 -0.391 -1.257 -1.993 -0.391 0.2 -0.2 0.0 0.0
H -0.408 -0.071 -1.769 -0.408 -0.071 -1.769 5.7 -0.2 4.0 0.0
H -1.172 1.048 -0.648 -1.172 1.048 -0.648 -1.6 0.0 -0.8 0.0
H 0.230 0.058 1.202 0.230 0.058 1.202 -20.0 0.7 78.6 0.0
H 1.566 -1.221 -0.900 1.566 -1.221 -0.900 -4.6 8.1 0.9 0.0
H 1.015 2.124 0.066 1.015 2.124 0.066 1.3 1.9 -0.8 0.0
H 2.824 0.157 0.791 2.824 0.157 0.791 -0.1 -0.6 -0.3 0.0
H 2.622 1.608 -1.608 2.622 1.608 -1.608 0.0 0.3 1.7 0.0

Sum of the work: 6.5 kcal/mol. Energy above the relaxed shape: 6.2 kcal/mol